Conformers, computed (isolated molecules, atoms numbered as in the SMILES, hydrogens last, machine-learned potential, ±0.004 eV):

**NC(=O)c1ccc2ccc(CO)nc2c1**

conformer: shape, relative energy (eV)
1: H16-N1-C2-O3 8°; N1-C2-C4-C5 161°; C9-C10-C11-O12 -180°; C10-C11-O12-H24 -1°; hydrogen bond O12-H···N13 1.98 Å, 0.000
2: H16-N1-C2-O3 160°; N1-C2-C4-C5 -21°; C9-C10-C11-O12 180°; C10-C11-O12-H24 0°; hydrogen bond O12-H···N13 1.99 Å, 0.047

**NC(=O)c1ccc2ccc(O)cc2n1**

1: H15-N1-C2-O3 -1°; N1-C2-C4-C5 180°; C9-C10-O11-H21 180°, 0.000
2: H15-N1-C2-O3 -180°; N1-C2-C4-C5 180°; C9-C10-O11-H21 -1°, 0.038

**NCc1ccc2ccc(-c3ccccc3)nc2c1**

1: H19-N1-C2-C3 -66°; N1-C2-C3-C4 -51°; C8-C9-C10-C11 24°, 0.000
2: H19-N1-C2-C3 -175°; N1-C2-C3-C4 52°; C8-C9-C10-C11 25°, 0.000
3: H19-N1-C2-C3 57°; N1-C2-C3-C4 76°; C8-C9-C10-C11 -24°, 0.013
4: H19-N1-C2-C3 56°; N1-C2-C3-C4 72°; C8-C9-C10-C11 19°, 0.015
5: H19-N1-C2-C3 -176°; N1-C2-C3-C4 -165°; C8-C9-C10-C11 -23°, 0.027

**NCc1ccc2ccc(C(=O)O)cc2n1**

1: H16-N1-C2-C3 57°; N1-C2-C3-C4 180°; C8-C9-C10-O11 0°; C9-C10-O12-H24 -180°, 0.000
2: H16-N1-C2-C3 73°; N1-C2-C3-C4 40°; C8-C9-C10-O11 -1°; C9-C10-O12-H24 180°, 0.010
3: H16-N1-C2-C3 56°; N1-C2-C3-C4 180°; C8-C9-C10-O11 -179°; C9-C10-O12-H24 -180°, 0.018
4: H16-N1-C2-C3 -55°; N1-C2-C3-C4 -112°; C8-C9-C10-O11 0°; C9-C10-O12-H24 -180°, 0.025
5: H16-N1-C2-C3 170°; N1-C2-C3-C4 -41°; C8-C9-C10-O11 180°; C9-C10-O12-H24 180°, 0.029

**NCc1ccc2ccc(C(N)=O)nc2c1**

1: H16-N1-C2-C3 67°; N1-C2-C3-C4 49°; C8-C9-C10-N11 179°; C9-C10-N11-H24 1°, 0.000
2: H16-N1-C2-C3 173°; N1-C2-C3-C4 166°; C8-C9-C10-N11 179°; C9-C10-N11-H24 179°, 0.017
3: H16-N1-C2-C3 -60°; N1-C2-C3-C4 74°; C8-C9-C10-N11 -180°; C9-C10-N11-H24 -180°, 0.019

**NCc1ccc2ccc(C=O)nc2c1**

1: H15-N1-C2-C3 -68°; N1-C2-C3-C4 -52°; C8-C9-C10-O11 1°, 0.000
2: H15-N1-C2-C3 -61°; N1-C2-C3-C4 73°; C8-C9-C10-O11 -1°, 0.023
3: H15-N1-C2-C3 -70°; N1-C2-C3-C4 167°; C8-C9-C10-O11 0°, 0.025
4: H15-N1-C2-C3 175°; N1-C2-C3-C4 -52°; C8-C9-C10-O11 180°, 0.213
5: H15-N1-C2-C3 -60°; N1-C2-C3-C4 73°; C8-C9-C10-O11 -179°, 0.239